Computed geometry of C[C@@H]1Oc2ccccc2[C@H](/C=C(/C[C@@H](O)NO)c2cnco2)O1, C16H18N2O5 (gas phase, Å, at the energy minimum):

41
C[C@@H]1Oc2ccccc2[C@H](/C=C(/C[C@@H](O)NO)c2cnco2)O1
C -2.6608 -1.5513 3.7966
C -2.3953 -1.0740 2.4000
O -2.6759 -2.1501 1.5165
C -2.2539 -1.9284 0.2387
C -2.7282 -2.7868 -0.7506
C -2.3260 -2.6077 -2.0644
C -1.4500 -1.5754 -2.3967
C -0.9725 -0.7324 -1.4023
C -1.3644 -0.9005 -0.0722
C -0.8122 -0.0384 1.0462
C 0.6699 0.0860 0.9188
C 1.3873 1.1074 0.4261
C 2.8773 0.9560 0.2703
C 3.3321 0.9367 -1.1919
O 4.6769 0.5201 -1.2835
N 2.4268 0.1542 -2.0072
O 2.5160 -1.2101 -1.5664
C 0.8554 2.3799 -0.0321
C 1.4431 3.5839 -0.2639
N 0.4917 4.4936 -0.7027
C -0.6006 3.8112 -0.7234
O -0.4769 2.5229 -0.3347
O -1.0606 -0.6811 2.2978
H -1.9736 -2.3603 4.0327
H -2.5099 -0.7348 4.4979
H -3.6828 -1.9132 3.8756
H -3.0434 -0.2344 2.1137
H -3.4053 -3.5800 -0.4680
H -2.6971 -3.2725 -2.8313
H -1.1367 -1.4333 -3.4208
H -0.2745 0.0572 -1.6534
H -1.2971 0.9387 1.0475
H 1.2034 -0.8098 1.2175
H 3.1837 0.0202 0.7355
H 3.4167 1.7590 0.7746
H 3.3036 1.9378 -1.6213
H 4.7044 -0.3967 -0.9923
H 2.8165 0.1248 -2.9440
H 1.6038 -1.4180 -1.3374
H 2.4733 3.8632 -0.1358
H -1.5841 4.1367 -1.0100

Rotational constants (GHz): 0.357, 0.184, 0.162